Relaxed molecules: computed positions (Å); atoms in the order of the SMILES, hydrogens last

# C=C/C=C(\C=C)C(=O)S(C)(=O)=O

C1: at (2.06, -2.84, 0.54)
C2: at (1.29, -1.88, 1.08)
C3: at (0.60, -0.92, 0.25)
C4: at (-0.14, 0.13, 0.69)
C5: at (-0.29, 0.55, 2.09)
C6: at (0.73, 0.65, 2.96)
C7: at (-0.91, 0.94, -0.27)
O8: at (-1.66, 1.84, 0.03)
S9: at (-0.75, 0.58, -2.08)
C10: at (-1.81, 1.81, -2.76)
O11: at (0.60, 0.86, -2.47)
O12: at (-1.32, -0.71, -2.34)
H13: at (2.56, -3.57, 1.16)
H14: at (2.20, -2.91, -0.53)
H15: at (1.17, -1.82, 2.15)
H16: at (0.66, -1.10, -0.81)
H17: at (-1.29, 0.84, 2.40)
H18: at (1.74, 0.44, 2.66)
H19: at (0.56, 0.98, 3.97)
H20: at (-1.44, 2.80, -2.50)
H21: at (-2.82, 1.66, -2.40)
H22: at (-1.75, 1.65, -3.83)

# CC(=O)O[C@@H](C)CC(F)F

C1: at (-2.84, -0.29, -0.91)
C2: at (-1.63, 0.55, -0.60)
O3: at (-1.52, 1.72, -0.84)
O4: at (-0.67, -0.20, -0.02)
C5: at (0.54, 0.51, 0.35)
C6: at (0.34, 1.25, 1.64)
C7: at (1.61, -0.56, 0.46)
C8: at (1.87, -1.26, -0.85)
F9: at (2.33, -0.37, -1.77)
F10: at (2.84, -2.20, -0.68)
H11: at (-2.56, -1.12, -1.56)
H12: at (-3.59, 0.33, -1.39)
H13: at (-3.23, -0.71, 0.02)
H14: at (0.78, 1.20, -0.46)
H15: at (-0.45, 1.99, 1.53)
H16: at (0.07, 0.56, 2.44)
H17: at (1.25, 1.77, 1.93)
H18: at (1.32, -1.30, 1.20)
H19: at (2.55, -0.10, 0.78)
H20: at (0.99, -1.75, -1.27)